## Enthalpies of homolysis of c1cc2c(cn1)OCN2 (calculated, isolated molecules, 298.15 K, machine-learned potential, ±0.5 kcal/mol)

bond	radicals formed	enthalpy of homolysis (kcal/mol)
C-H	[c]1cc2c(cn1)OCN2 + [H]	107.2
C-H	[c]1cncc2c1NCO2 + [H]	114.2
C-H	[c]1nccc2c1OCN2 + [H]	108.7
C-H	[CH]1Nc2ccncc2O1 + [H]	88.9
N-H	c1cc2c(cn1)OC[N]2 + [H]	79.0